Geometry, calculated (isolated molecules, Å, at the energy minimum):

**C[C@]1(Cl)C[C@@H](CN)C[C@H](N)[C@H]1F, C8H16ClFN2**

Rotational constants (GHz): 0.999, 0.707, 0.535

28
C[C@]1(Cl)C[C@@H](CN)C[C@H](N)[C@H]1F
C 1.602 -2.412 -0.974
C 0.803 -1.140 -0.754
Cl 0.946 -0.172 -2.278
C 1.357 -0.338 0.423
C 0.512 0.851 0.893
C 0.666 2.113 0.044
N 0.101 3.252 0.768
C -0.949 0.437 1.059
C -1.514 -0.249 -0.179
N -2.868 -0.716 0.103
C -0.663 -1.456 -0.499
F -1.200 -2.126 -1.593
H 1.210 -2.966 -1.823
H 2.646 -2.170 -1.161
H 1.540 -3.039 -0.083
H 2.374 -0.023 0.179
H 1.435 -1.045 1.255
H 0.891 1.116 1.886
H 1.725 2.241 -0.212
H 0.128 2.016 -0.896
H 0.687 3.491 1.557
H 0.071 4.069 0.172
H -1.051 -0.259 1.896
H -1.546 1.319 1.293
H -1.468 0.430 -1.037
H -3.458 0.070 0.339
H -3.263 -1.145 -0.724
H -0.713 -2.149 0.347

**C[C@]1(Cl)C[C@H](Nc2cccc(NC(=O)CS)c2)C[C@H](CN)O1, C15H22ClN3O2S**

Rotational constants (GHz): 0.336, 0.117, 0.098

44
C[C@]1(Cl)C[C@H](Nc2cccc(NC(=O)CS)c2)C[C@H](CN)O1
C 1.407 -4.356 -2.141
C 0.967 -3.202 -1.275
Cl -0.428 -3.816 -0.234
C 0.446 -2.023 -2.086
C 0.196 -0.792 -1.230
N -0.157 0.320 -2.095
C -0.907 1.390 -1.626
C -1.451 2.299 -2.542
C -2.173 3.391 -2.087
C -2.361 3.608 -0.728
C -1.820 2.701 0.180
N -2.043 2.950 1.547
C -1.513 2.315 2.620
O -0.740 1.374 2.584
C -1.913 2.872 3.983
S -3.310 4.018 4.077
C -1.102 1.591 -0.258
C 1.459 -0.508 -0.422
C 1.844 -1.727 0.391
C 3.153 -1.549 1.136
N 3.568 -2.680 1.951
O 2.034 -2.863 -0.467
H 1.726 -5.183 -1.513
H 0.589 -4.684 -2.778
H 2.243 -4.031 -2.759
H -0.459 -2.325 -2.614
H 1.217 -1.785 -2.825
H -0.628 -1.010 -0.542
H -0.372 0.062 -3.043
H -1.299 2.148 -3.602
H -2.590 4.087 -2.801
H -2.916 4.468 -0.377
H -2.658 3.719 1.768
H -1.057 3.425 4.367
H -2.071 2.025 4.644
H -4.269 3.118 3.833
H -0.708 0.912 0.475
H 1.315 0.341 0.246
H 2.267 -0.258 -1.114
H 1.047 -1.973 1.102
H 3.937 -1.343 0.404
H 3.066 -0.668 1.773
H 2.899 -2.836 2.694
H 3.566 -3.518 1.383

**C[C@]1(Cl)C[C@@H](Nc2cccc(NC(=O)CS)c2)C[C@H](CN)O1, C15H22ClN3O2S**

Rotational constants (GHz): 0.441, 0.102, 0.094

44
C[C@]1(Cl)C[C@@H](Nc2cccc(NC(=O)CS)c2)C[C@H](CN)O1
C 1.082 -3.520 -1.500
C 1.321 -2.063 -1.190
Cl 1.034 -1.872 0.632
C 0.362 -1.142 -1.932
C 0.743 0.343 -1.885
N 0.416 1.016 -0.636
C -0.917 1.086 -0.222
C -1.987 1.109 -1.123
C -3.285 1.234 -0.643
C -3.568 1.333 0.713
C -2.498 1.305 1.608
N -2.657 1.393 3.002
C -3.805 1.429 3.723
O -4.932 1.404 3.267
C -3.632 1.545 5.235
S -2.006 1.205 5.953
C -1.192 1.180 1.142
C 2.234 0.485 -2.174
C 3.067 -0.434 -1.301
C 4.556 -0.416 -1.624
N 4.933 -0.830 -2.965
O 2.649 -1.794 -1.468
H 0.056 -3.791 -1.266
H 1.761 -4.136 -0.917
H 1.269 -3.686 -2.561
H -0.650 -1.293 -1.559
H 0.386 -1.468 -2.976
H 0.198 0.856 -2.677
H 1.006 0.706 0.122
H -1.818 1.039 -2.187
H -4.103 1.255 -1.349
H -4.577 1.423 1.074
H -1.810 1.396 3.551
H -3.861 2.574 5.507
H -4.390 0.916 5.693
H -2.021 -0.119 5.760
H -0.371 1.154 1.850
H 2.538 1.521 -2.018
H 2.412 0.226 -3.219
H 2.951 -0.172 -0.244
H 4.932 0.592 -1.449
H 5.055 -1.075 -0.914
H 4.532 -1.735 -3.172
H 4.589 -0.182 -3.660

**C[C@]1(Cl)C[C@@H]2C[C@H]([C@H](/C=N/O)C(=O)n3cnnn3)CC[C@@]2(CO)O1, C14H20ClN5O4**

Rotational constants (GHz): 0.481, 0.108, 0.098

44
C[C@]1(Cl)C[C@@H]2C[C@H]([C@H](/C=N/O)C(=O)n3cnnn3)CC[C@@]2(CO)O1
C -2.906 0.101 4.242
C -1.966 -0.616 3.307
Cl -1.542 -2.221 4.089
C -0.653 0.104 2.976
C -0.351 -0.512 1.622
C 0.678 0.044 0.661
C 0.716 -0.915 -0.545
C 1.697 -0.484 -1.649
C 3.091 -0.330 -1.113
N 3.629 0.821 -1.090
O 4.904 0.770 -0.532
C 1.290 0.786 -2.365
O 0.507 1.613 -1.989
N 1.918 0.975 -3.630
C 1.873 2.061 -4.435
N 2.618 1.844 -5.482
N 3.135 0.583 -5.311
N 2.731 0.061 -4.215
C -0.665 -1.236 -1.145
C -1.736 -1.605 -0.107
C -1.730 -0.553 0.984
C -2.236 0.796 0.464
O -3.599 0.703 0.103
O -2.606 -0.887 2.089
H -3.807 -0.489 4.387
H -2.430 0.265 5.206
H -3.173 1.062 3.802
H 0.105 -0.077 3.732
H -0.838 1.178 2.909
H -0.083 -1.555 1.821
H 1.664 0.081 1.127
H 0.431 1.058 0.349
H 1.119 -1.861 -0.161
H 1.732 -1.272 -2.407
H 3.608 -1.207 -0.730
H 5.204 1.679 -0.599
H 1.303 2.943 -4.210
H -0.551 -2.062 -1.849
H -1.018 -0.383 -1.726
H -2.711 -1.666 -0.588
H -1.518 -2.572 0.349
H -1.697 1.114 -0.425
H -2.091 1.564 1.231
H -4.049 0.298 0.850